Proton affinities of CC(=C=O)c1ccncc1, computed (isolated molecules, 298.15 K, ±2 kJ/mol)

{"ion_formed": "CC(=C=O)c1cc[nH+]cc1", "atom": "N", "proton_affinity_kj_per_mol": 964.2}
{"ion_formed": "CC(=C=[OH+])c1ccncc1", "atom": "O", "proton_affinity_kj_per_mol": 679.8}